Calculated enthalpies of isomers (gas phase, 298.15 K):

C14H23BrN2O2S (±0.013 eV)

isomer	ΔH relative to the lowest isomer listed (eV)
CCO[C@@H]1CS[C@H]2[C@@H](C1)C[C@H]1[C@@H](N)[C@H](C(N)=O)[C@@H](Br)[C@H]12	0.000
CCO[C@@H]1CS[C@@H]2[C@H](C1)C[C@@H]1[C@H](N)[C@@H](C(N)=O)[C@H](Br)[C@H]12	0.125
CCO[C@@H]1CS[C@H]2[C@@H](C1)C[C@@H]1[C@H](N)[C@@H](C(N)=O)[C@H](Br)[C@H]12	0.182
CCO[C@@H]1CS[C@@H]2[C@H](C1)C[C@H]1[C@H](N)[C@@H](C(N)=O)[C@H](Br)[C@@H]12	0.211

C10H10O3S (±0.03 eV)

isomer	ΔH relative to the lowest isomer listed (eV)
CC(=O)c1cccc(C(=O)OCS)c1	0.000
CSc1cccc(C(=O)OCC=O)c1	0.522

C17H20N4 (±0.013 eV)

isomer	ΔH relative to the lowest isomer listed (eV)
C(=N\[C@@]12CCCN[C@@H]1CCC2)/c1cnc2ccccc2n1	0.000
C(=N\[C@@]12CCCN[C@H]1CCC2)/c1cnc2ccccc2n1	0.024
C(=N/[C@@]12CCCN[C@@H]1CCC2)/c1cnc2ccccc2n1	0.350
C(=N/[C@@]12CCCN[C@H]1CCC2)/c1cnc2ccccc2n1	0.389

C9H9F3O2 (±0.03 eV)

isomer	ΔH relative to the lowest isomer listed (eV)
O=C(O)C/C=C/C=C/C=C/C(F)(F)F	0.000
CC(=O)O/C=C/C=C/C=C/C(F)(F)F	0.311
CC(=O)/C=C/C=C/C=C\OC(F)(F)F	0.690
C#CC[C@@H](/C=C\OC(F)(F)F)OC=C	2.675
C=CO[C@@H](C#CC)/C=C\OC(F)(F)F	2.699